Conformers (computed, gas phase, atoms numbered as in the SMILES, hydrogens last, machine-learned potential, ±0.004 eV)

CC[C@@H](O)[C@H](O)CCl

conformer  shape                                                                                                                         relative energy (eV)
1          C1-C2-C3-O4 61°; C2-C3-O4-H15 73°; C2-C3-C5-O6 -67°; C3-C5-O6-H17 -169°; C3-C5-C7-Cl8 177°                                    0.000
2          C1-C2-C3-O4 176°; C2-C3-O4-H15 68°; C2-C3-C5-O6 -62°; C3-C5-O6-H17 -170°; C3-C5-C7-Cl8 179°                                   0.013
3          C1-C2-C3-O4 58°; C2-C3-O4-H15 169°; C2-C3-C5-O6 -174°; C3-C5-O6-H17 180°; C3-C5-C7-Cl8 177°; hydrogen bond O4-H···O6 2.15 Å   0.016
4          C1-C2-C3-O4 -66°; C2-C3-O4-H15 172°; C2-C3-C5-O6 -179°; C3-C5-O6-H17 178°; C3-C5-C7-Cl8 177°; hydrogen bond O4-H···O6 2.20 Å  0.032
5          C1-C2-C3-O4 62°; C2-C3-O4-H15 -54°; C2-C3-C5-O6 -67°; C3-C5-O6-H17 -42°; C3-C5-C7-Cl8 -66°; hydrogen bond O6-H···O4 2.15 Å    0.040

CC[C@@H](O)[C@H](O)CN(C)C

conformer  shape                                                                                                                                                         relative energy (eV)
1          C1-C2-C3-O4 172°; C2-C3-O4-H17 75°; C2-C3-C5-O6 -66°; C3-C5-O6-H19 -148°; C3-C5-C7-N8 164°; hydrogen bond O4-H···O6 2.25 Å; hydrogen bond O6-H···N8 2.07 Å    0.000
2          C1-C2-C3-O4 -60°; C2-C3-O4-H17 86°; C2-C3-C5-O6 -79°; C3-C5-O6-H19 -147°; C3-C5-C7-N8 164°; hydrogen bond O4-H···O6 2.12 Å; hydrogen bond O6-H···N8 2.05 Å    0.036
3          C1-C2-C3-O4 146°; C2-C3-O4-H17 169°; C2-C3-C5-O6 -174°; C3-C5-O6-H19 -151°; C3-C5-C7-N8 165°; hydrogen bond O4-H···O6 2.16 Å; hydrogen bond O6-H···N8 2.08 Å  0.078
4          C1-C2-C3-O4 -61°; C2-C3-O4-H17 -176°; C2-C3-C5-O6 -78°; C3-C5-O6-H19 -23°; C3-C5-C7-N8 54°; hydrogen bond O4-H···N8 2.00 Å; hydrogen bond O6-H···O4 2.07 Å    0.083
5          C1-C2-C3-O4 67°; C2-C3-O4-H17 48°; C2-C3-C5-O6 66°; C3-C5-O6-H19 -161°; C3-C5-C7-N8 174°; hydrogen bond O6-H···N8 2.19 Å                                      0.154

CC[C@@H](O)[C@@H](O)COC

conformer  shape                                                                                                                                                        relative energy (eV)
1          C1-C2-C3-O4 66°; C2-C3-O4-H16 173°; C2-C3-C5-O6 -178°; C3-C5-O6-H18 164°; C3-C5-C7-O8 -171°; hydrogen bond O4-H···O6 2.22 Å; hydrogen bond O6-H···O8 2.14 Å  0.000
2          C1-C2-C3-O4 63°; C2-C3-O4-H16 69°; C2-C3-C5-O6 -176°; C3-C5-O6-H18 36°; C3-C5-C7-O8 -51°; hydrogen bond O4-H···O8 1.97 Å; hydrogen bond O6-H···O4 2.15 Å     0.005
3          C1-C2-C3-O4 65°; C2-C3-O4-H16 173°; C2-C3-C5-O6 -178°; C3-C5-O6-H18 153°; C3-C5-C7-O8 -165°; hydrogen bond O4-H···O6 2.24 Å; hydrogen bond O6-H···O8 2.11 Å  0.050
4          C1-C2-C3-O4 64°; C2-C3-O4-H16 -53°; C2-C3-C5-O6 61°; C3-C5-O6-H18 164°; C3-C5-C7-O8 -174°; hydrogen bond O6-H···O8 2.16 Å                                    0.081
5          C1-C2-C3-O4 64°; C2-C3-O4-H16 -58°; C2-C3-C5-O6 58°; C3-C5-O6-H18 84°; C3-C5-C7-O8 -68°; hydrogen bond O6-H···O8 2.17 Å                                      0.091

CC[C@@H](O)[C@H](O)COC

conformer  shape                                                                                                                                                        relative energy (eV)
1          C1-C2-C3-O4 172°; C2-C3-O4-H16 -180°; C2-C3-C5-O6 -69°; C3-C5-O6-H18 -36°; C3-C5-C7-O8 52°; hydrogen bond O4-H···O8 1.95 Å; hydrogen bond O6-H···O4 2.16 Å   0.000
2          C1-C2-C3-O4 174°; C2-C3-O4-H16 74°; C2-C3-C5-O6 -64°; C3-C5-O6-H18 -163°; C3-C5-C7-O8 174°; hydrogen bond O6-H···O8 2.18 Å                                   0.013
3          C1-C2-C3-O4 56°; C2-C3-O4-H16 165°; C2-C3-C5-O6 -173°; C3-C5-O6-H18 -81°; C3-C5-C7-O8 63°; hydrogen bond O4-H···O6 2.17 Å; hydrogen bond O6-H···O8 2.26 Å    0.019
4          C1-C2-C3-O4 59°; C2-C3-O4-H16 77°; C2-C3-C5-O6 -69°; C3-C5-O6-H18 -151°; C3-C5-C7-O8 166°; hydrogen bond O4-H···O6 2.21 Å; hydrogen bond O6-H···O8 2.13 Å    0.045
5          C1-C2-C3-O4 59°; C2-C3-O4-H16 170°; C2-C3-C5-O6 -173°; C3-C5-O6-H18 -157°; C3-C5-C7-O8 167°; hydrogen bond O4-H···O6 2.17 Å; hydrogen bond O6-H···O8 2.15 Å  0.058

CC[C@@H](O)[C@H](O)Cc1ccc(F)cc1

conformer  shape                                                                                                                        relative energy (eV)
1          C1-C2-C3-O4 60°; C2-C3-O4-H21 73°; C2-C3-C5-O6 -67°; C3-C5-O6-H23 -171°; C3-C5-C7-C8 176°                                    0.000
2          C1-C2-C3-O4 -67°; C2-C3-O4-H21 171°; C2-C3-C5-O6 -179°; C3-C5-O6-H23 174°; C3-C5-C7-C8 177°; hydrogen bond O4-H···O6 2.19 Å  0.004
3          C1-C2-C3-O4 175°; C2-C3-O4-H21 71°; C2-C3-C5-O6 -63°; C3-C5-O6-H23 -171°; C3-C5-C7-C8 177°                                   0.015
4          C1-C2-C3-O4 58°; C2-C3-O4-H21 162°; C2-C3-C5-O6 -170°; C3-C5-O6-H23 -75°; C3-C5-C7-C8 65°; hydrogen bond O4-H···O6 2.13 Å    0.022
5          C1-C2-C3-O4 -68°; C2-C3-O4-H21 52°; C2-C3-C5-O6 -179°; C3-C5-O6-H23 39°; C3-C5-C7-C8 51°; hydrogen bond O6-H···O4 2.16 Å     0.078

CC[C@@H](O)[C@@H](O)Cc1ccc(OC)cc1

conformer  shape                                                                                                                         relative energy (eV)
1          C1-C2-C3-O4 66°; C2-C3-O4-H22 175°; C2-C3-C5-O6 -180°; C3-C5-O6-H24 170°; C3-C5-C7-C8 -174°                                   0.000
2          C1-C2-C3-O4 179°; C2-C3-O4-H22 173°; C2-C3-C5-O6 -177°; C3-C5-O6-H24 171°; C3-C5-C7-C8 -173°; hydrogen bond O4-H···O6 2.19 Å  0.023
3          C1-C2-C3-O4 64°; C2-C3-O4-H22 61°; C2-C3-C5-O6 -178°; C3-C5-O6-H24 35°; C3-C5-C7-C8 -60°; hydrogen bond O6-H···O4 2.15 Å      0.062
4          C1-C2-C3-O4 62°; C2-C3-O4-H22 -54°; C2-C3-C5-O6 57°; C3-C5-O6-H24 173°; C3-C5-C7-C8 180°                                      0.081
5          C1-C2-C3-O4 63°; C2-C3-O4-H22 47°; C2-C3-C5-O6 60°; C3-C5-O6-H24 77°; C3-C5-C7-C8 -65°                                        0.096